Computed conformers (gas phase, atoms numbered as in the SMILES, hydrogens last, from a machine-learned potential, ±0.004 eV):

**O=C1C[C@H](F)CN1c1ccccc1**

conformer: shape, ΔE (eV)
1: C6-N7-C8-C9 10°, 0.000
2: C6-N7-C8-C9 -13°, 0.042

**FC[P@H]Cc1ccncc1**

1: F1-C2-P3-C4 48°; C2-P3-C4-C5 69°; P3-C4-C5-C6 -99°, 0.000
2: F1-C2-P3-C4 49°; C2-P3-C4-C5 -166°; P3-C4-C5-C6 94°, 0.044
3: F1-C2-P3-C4 -71°; C2-P3-C4-C5 -49°; P3-C4-C5-C6 -84°, 0.058
4: F1-C2-P3-C4 -78°; C2-P3-C4-C5 -170°; P3-C4-C5-C6 -81°, 0.123
5: F1-C2-P3-C4 -175°; C2-P3-C4-C5 -48°; P3-C4-C5-C6 -78°, 0.128

**COc1ccc(/C(CP(C)C)=N/O)cc1**

1: C1-O2-C3-C4 0°; C5-C6-C7-C8 -28°; C6-C7-C8-P9 -85°; C7-C8-P9-C10 -46°; C7-N12-O13-H29 177°, 0.000
2: C1-O2-C3-C4 -180°; C5-C6-C7-C8 -31°; C6-C7-C8-P9 -84°; C7-C8-P9-C10 57°; C7-N12-O13-H29 176°, 0.003
3: C1-O2-C3-C4 0°; C5-C6-C7-C8 14°; C6-C7-C8-P9 -81°; C7-C8-P9-C10 -167°; C7-N12-O13-H29 178°, 0.005
4: C1-O2-C3-C4 -1°; C5-C6-C7-C8 -166°; C6-C7-C8-P9 -82°; C7-C8-P9-C10 -70°; C7-N12-O13-H29 178°, 0.016

**C=C(C)NC(=O)NC(=C)C**

1: C1-C2-N4-C5 4°; C2-N4-C5-O6 0°; N4-C5-N7-C8 13°; C5-N7-C8-C9 26°, 0.000
2: C1-C2-N4-C5 -1°; C2-N4-C5-O6 1°; N4-C5-N7-C8 180°; C5-N7-C8-C9 1°, 0.039
3: C1-C2-N4-C5 -151°; C2-N4-C5-O6 -1°; N4-C5-N7-C8 -177°; C5-N7-C8-C9 1°, 0.051
4: C1-C2-N4-C5 179°; C2-N4-C5-O6 1°; N4-C5-N7-C8 180°; C5-N7-C8-C9 179°, 0.080
5: C1-C2-N4-C5 -1°; C2-N4-C5-O6 -4°; N4-C5-N7-C8 -6°; C5-N7-C8-C9 148°, 0.140

**OCC[C@H](O)/C=C/B(O)O**

1: H11-O1-C2-C3 -69°; O1-C2-C3-C4 -176°; C2-C3-C4-O5 -62°; C3-C4-O5-H17 -175°; C3-C4-C6-C7 -119°, 0.000
2: H11-O1-C2-C3 -68°; O1-C2-C3-C4 -45°; C2-C3-C4-O5 -45°; C3-C4-O5-H17 72°; C3-C4-C6-C7 -102°, 0.109
3: H11-O1-C2-C3 176°; O1-C2-C3-C4 -179°; C2-C3-C4-O5 60°; C3-C4-O5-H17 177°; C3-C4-C6-C7 -113°, 0.148
4: H11-O1-C2-C3 63°; O1-C2-C3-C4 61°; C2-C3-C4-O5 -170°; C3-C4-O5-H17 -63°; C3-C4-C6-C7 -109°, 0.159

**CCc1oc(C=O)cc1C(C)C**

1: C1-C2-C3-O4 65°; O4-C5-C6-O7 180°; C8-C9-C10-C11 59°, 0.000
2: C1-C2-C3-O4 -72°; O4-C5-C6-O7 180°; C8-C9-C10-C11 -55°, 0.001
3: C1-C2-C3-O4 -67°; O4-C5-C6-O7 0°; C8-C9-C10-C11 -60°, 0.014
4: C1-C2-C3-O4 -74°; O4-C5-C6-O7 -180°; C8-C9-C10-C11 123°, 0.049
5: C1-C2-C3-O4 -95°; O4-C5-C6-O7 180°; C8-C9-C10-C11 76°, 0.081